# Bond lengths and angles (calculated, isolated molecules, atoms numbered as in the SMILES, hydrogens last)

## CO[C@H](N[C@H]1C[C@@H](Br)[C@@H]2CCC[C@@]23CCC[C@@H]13)c1cccnc1

| bond | length (Å) |
| --- | --- |
| C1-O2 | 1.414 |
| O2-C3 | 1.422 |
| C3-N4 | 1.431 |
| N4-C5 | 1.464 |
| C5-C6 | 1.526 |
| C6-C7 | 1.514 |
| C7-Br8 | 1.965 |
| C7-C9 | 1.521 |
| C9-C10 | 1.538 |
| C10-C11 | 1.549 |
| C11-C12 | 1.536 |
| C12-C13 | 1.528 |
| C13-C14 | 1.534 |
| C14-C15 | 1.532 |
| C15-C16 | 1.545 |
| C16-C17 | 1.545 |
| C3-C18 | 1.512 |
| C18:C19 | 1.390 |
| C19:C20 | 1.386 |
| C20:C21 | 1.392 |
| C21:N22 | 1.333 |
| N22:C23 | 1.338 |
| C17-C5 | 1.524 |
| C23:C18 | 1.391 |
| C13-C9 | 1.549 |
| C17-C13 | 1.536 |
| C1-H24 | 1.086 |
| C1-H25 | 1.094 |
| C1-H26 | 1.093 |
| C3-H27 | 1.097 |
| N4-H28 | 1.014 |
| C5-H29 | 1.097 |
| C6-H30 | 1.090 |
| C6-H31 | 1.092 |
| C7-H32 | 1.090 |
| C9-H33 | 1.092 |
| C10-H34 | 1.089 |
| C10-H35 | 1.089 |
| C11-H36 | 1.088 |
| C11-H37 | 1.089 |
| C12-H38 | 1.092 |
| C12-H39 | 1.090 |
| C14-H40 | 1.090 |
| C14-H41 | 1.094 |
| C15-H42 | 1.090 |
| C15-H43 | 1.088 |
| C16-H44 | 1.089 |
| C16-H45 | 1.089 |
| C17-H46 | 1.097 |
| C19-H47 | 1.082 |
| C20-H48 | 1.080 |
| C21-H49 | 1.082 |
| C23-H50 | 1.082 |

| angle | value (degrees) |
| --- | --- |
| C1-O2-C3 | 112.8 |
| O2-C3-N4 | 110.5 |
| O2-C3-C18 | 111.9 |
| N4-C3-C18 | 108.8 |
| C3-N4-C5 | 115.8 |
| N4-C5-C6 | 110.2 |
| N4-C5-C17 | 109.2 |
| C6-C5-C17 | 111.1 |
| C5-C6-C7 | 109.5 |
| C6-C7-Br8 | 108.7 |
| C6-C7-C9 | 112.8 |
| Br8-C7-C9 | 109.8 |
| C7-C9-C10 | 112.5 |
| C7-C9-C13 | 110.4 |

## CO[C@H](N[C@H]1C[C@H]2[C@H](O)S[C@H]2CCO1)n1ccc(N)n1

| bond | length (Å) |
| --- | --- |
| C1-O2 | 1.420 |
| O2-C3 | 1.394 |
| C3-N4 | 1.431 |
| N4-C5 | 1.453 |
| C5-C6 | 1.523 |
| C6-C7 | 1.517 |
| C7-C8 | 1.539 |
| C8-O9 | 1.393 |
| C8-S10 | 1.842 |
| S10-C11 | 1.837 |
| C11-C12 | 1.516 |
| C12-C13 | 1.538 |
| C13-O14 | 1.426 |
| C3-N15 | 1.469 |
| N15:C16 | 1.347 |
| C16:C17 | 1.376 |
| C17:C18 | 1.412 |
| C18-N19 | 1.392 |
| C18:N20 | 1.327 |
| O14-C5 | 1.411 |
| N20:N15 | 1.361 |
| C11-C7 | 1.550 |
| C1-H21 | 1.085 |
| C1-H22 | 1.091 |
| C1-H23 | 1.091 |
| C3-H24 | 1.088 |
| N4-H25 | 1.014 |
| C5-H26 | 1.096 |
| C6-H27 | 1.092 |
| C6-H28 | 1.092 |
| C7-H29 | 1.092 |
| C8-H30 | 1.088 |
| O9-H31 | 0.962 |
| C11-H32 | 1.087 |
| C12-H33 | 1.090 |
| C12-H34 | 1.091 |
| C13-H35 | 1.091 |
| C13-H36 | 1.088 |
| C16-H37 | 1.076 |
| C17-H38 | 1.075 |
| N19-H39 | 1.008 |
| N19-H40 | 1.007 |

| angle | value (degrees) |
| --- | --- |
| C1-O2-C3 | 114.2 |
| O2-C3-N4 | 113.8 |
| O2-C3-N15 | 110.4 |
| N4-C3-N15 | 110.5 |
| C3-N4-C5 | 112.5 |
| N4-C5-C6 | 109.2 |
| N4-C5-O14 | 110.4 |
| C6-C5-O14 | 113.7 |
| C5-C6-C7 | 112.2 |
| C6-C7-C8 | 114.6 |
| C6-C7-C11 | 115.9 |
| C8-C7-C11 | 97.1 |
| C7-C8-O9 | 117.6 |
| C7-C8-S10 | 91.8 |

## CO[C@H](N[C@H]1C[C@H]2[C@@H](O)S[C@H]2CCO1)n1ccc(N)n1

| bond | length (Å) |
| --- | --- |
| C1-O2 | 1.419 |
| O2-C3 | 1.394 |
| C3-N4 | 1.439 |
| N4-C5 | 1.434 |
| C5-C6 | 1.527 |
| C6-C7 | 1.519 |
| C7-C8 | 1.550 |
| C8-O9 | 1.391 |
| C8-S10 | 1.839 |
| S10-C11 | 1.839 |
| C11-C12 | 1.517 |
| C12-C13 | 1.524 |
| C13-O14 | 1.416 |
| C3-N15 | 1.446 |
| N15:C16 | 1.350 |
| C16:C17 | 1.375 |
| C17:C18 | 1.414 |
| C18-N19 | 1.394 |
| C18:N20 | 1.325 |
| O14-C5 | 1.424 |
| N20:N15 | 1.361 |
| C11-C7 | 1.547 |
| C1-H21 | 1.085 |
| C1-H22 | 1.091 |
| C1-H23 | 1.092 |
| C3-H24 | 1.095 |
| N4-H25 | 1.013 |
| C5-H26 | 1.098 |
| C6-H27 | 1.094 |
| C6-H28 | 1.090 |
| C7-H29 | 1.093 |
| C8-H30 | 1.086 |
| O9-H31 | 0.961 |
| C11-H32 | 1.090 |
| C12-H33 | 1.091 |
| C12-H34 | 1.092 |
| C13-H35 | 1.098 |
| C13-H36 | 1.088 |
| C16-H37 | 1.075 |
| C17-H38 | 1.075 |
| N19-H39 | 1.007 |
| N19-H40 | 1.008 |

| angle | value (degrees) |
| --- | --- |
| C1-O2-C3 | 112.4 |
| O2-C3-N4 | 105.2 |
| O2-C3-N15 | 112.7 |
| N4-C3-N15 | 108.8 |
| C3-N4-C5 | 114.1 |
| N4-C5-C6 | 109.8 |
| N4-C5-O14 | 108.4 |
| C6-C5-O14 | 112.6 |
| C5-C6-C7 | 112.8 |
| C6-C7-C8 | 113.5 |
| C6-C7-C11 | 115.7 |
| C8-C7-C11 | 95.7 |
| C7-C8-O9 | 118.9 |
| C7-C8-S10 | 92.0 |

## CO[C@H](N[C@H]1CCCCN1)n1cncn1

| bond | length (Å) |
| --- | --- |
| C1-O2 | 1.420 |
| O2-C3 | 1.390 |
| C3-N4 | 1.425 |
| N4-C5 | 1.464 |
| C5-C6 | 1.527 |
| C6-C7 | 1.525 |
| C7-C8 | 1.525 |
| C8-C9 | 1.524 |
| C9-N10 | 1.465 |
| C3-N11 | 1.481 |
| N11:C12 | 1.342 |
| C12:N13 | 1.321 |
| N13:C14 | 1.357 |
| C14:N15 | 1.323 |
| N10-C5 | 1.457 |
| N15:N11 | 1.354 |
| C1-H16 | 1.090 |
| C1-H17 | 1.091 |
| C1-H18 | 1.085 |
| C3-H19 | 1.086 |
| N4-H20 | 1.013 |
| C5-H21 | 1.098 |
| C6-H22 | 1.093 |
| C6-H23 | 1.093 |
| C7-H24 | 1.090 |
| C7-H25 | 1.092 |
| C8-H26 | 1.091 |
| C8-H27 | 1.095 |
| C9-H28 | 1.089 |
| C9-H29 | 1.091 |
| N10-H30 | 1.012 |
| C12-H31 | 1.076 |
| C14-H32 | 1.076 |

| angle | value (degrees) |
| --- | --- |
| C1-O2-C3 | 114.8 |
| O2-C3-N4 | 114.3 |
| O2-C3-N11 | 109.7 |
| N4-C3-N11 | 110.6 |
| C3-N4-C5 | 112.9 |
| N4-C5-C6 | 108.7 |
| N4-C5-N10 | 107.8 |
| C6-C5-N10 | 113.9 |
| C5-C6-C7 | 111.8 |
| C6-C7-C8 | 110.1 |
| C7-C8-C9 | 110.2 |
| C8-C9-N10 | 113.7 |
| C9-N10-C5 | 113.4 |
| C3-N11-C12 | 128.6 |

## CO[C@H](N[C@H]1CCc2ccc3ccccc3c21)[C@@]12CC[C@@H](F)[C@@H]1N2

| bond | length (Å) |
| --- | --- |
| C1-O2 | 1.415 |
| O2-C3 | 1.433 |
| C3-N4 | 1.428 |
| N4-C5 | 1.468 |
| C5-C6 | 1.538 |
| C6-C7 | 1.539 |
| C7-C8 | 1.506 |
| C8:C9 | 1.411 |
| C9:C10 | 1.372 |
| C10:C11 | 1.420 |
| C11:C12 | 1.416 |
| C12:C13 | 1.372 |
| C13:C14 | 1.412 |
| C14:C15 | 1.373 |
| C15:C16 | 1.418 |
| C16:C17 | 1.415 |
| C3-C18 | 1.505 |
| C18-C19 | 1.511 |
| C19-C20 | 1.538 |
| C20-C21 | 1.522 |
| C21-F22 | 1.400 |
| C21-C23 | 1.502 |
| C23-N24 | 1.478 |
| C17-C5 | 1.504 |
| C23-C18 | 1.477 |
| C17:C8 | 1.372 |
| N24-C18 | 1.478 |
| C16:C11 | 1.421 |
| C1-H25 | 1.093 |
| C1-H26 | 1.087 |
| C1-H27 | 1.094 |
| C3-H28 | 1.096 |
| N4-H29 | 1.013 |
| C5-H30 | 1.094 |
| C6-H31 | 1.089 |
| C6-H32 | 1.091 |
| C7-H33 | 1.092 |
| C7-H34 | 1.090 |
| C9-H35 | 1.082 |
| C10-H36 | 1.082 |
| C12-H37 | 1.082 |
| C13-H38 | 1.081 |
| C14-H39 | 1.081 |
| C15-H40 | 1.083 |
| C19-H41 | 1.088 |
| C19-H42 | 1.092 |
| C20-H43 | 1.087 |
| C20-H44 | 1.087 |
| C21-H45 | 1.089 |
| C23-H46 | 1.079 |
| N24-H47 | 1.017 |

| angle | value (degrees) |
| --- | --- |
| C1-O2-C3 | 113.0 |
| O2-C3-N4 | 111.3 |
| O2-C3-C18 | 110.0 |
| N4-C3-C18 | 109.2 |
| C3-N4-C5 | 114.6 |
| N4-C5-C6 | 111.1 |
| N4-C5-C17 | 109.1 |
| C6-C5-C17 | 102.3 |
| C5-C6-C7 | 105.3 |
| C6-C7-C8 | 102.6 |
| C7-C8-C9 | 128.7 |
| C7-C8-C17 | 110.7 |
| C9-C8-C17 | 120.6 |
| C8-C9-C10 | 119.2 |

## CO[C@](NN)(Oc1cnn(C)c1C=O)SC

| bond | length (Å) |
| --- | --- |
| C1-O2 | 1.425 |
| O2-C3 | 1.384 |
| C3-N4 | 1.426 |
| N4-N5 | 1.413 |
| C3-O6 | 1.412 |
| O6-C7 | 1.367 |
| C7:C8 | 1.395 |
| C8:N9 | 1.336 |
| N9:N10 | 1.330 |
| N10-C11 | 1.451 |
| N10:C12 | 1.365 |
| C12-C13 | 1.460 |
| C13=O14 | 1.217 |
| C3-S15 | 1.847 |
| S15-C16 | 1.802 |
| C12:C7 | 1.396 |
| C1-H17 | 1.085 |
| C1-H18 | 1.089 |
| C1-H19 | 1.088 |
| N4-H20 | 1.009 |
| N5-H21 | 1.012 |
| N5-H22 | 1.018 |
| C8-H23 | 1.076 |
| C11-H24 | 1.084 |
| C11-H25 | 1.086 |
| C11-H26 | 1.085 |
| C13-H27 | 1.095 |
| C16-H28 | 1.088 |
| C16-H29 | 1.087 |
| C16-H30 | 1.087 |

| angle | value (degrees) |
| --- | --- |
| C1-O2-C3 | 115.7 |
| O2-C3-N4 | 104.0 |
| O2-C3-O6 | 113.0 |
| O2-C3-S15 | 112.4 |
| N4-C3-O6 | 112.1 |
| N4-C3-S15 | 115.5 |
| O6-C3-S15 | 100.2 |
| C3-N4-N5 | 116.7 |
| C3-O6-C7 | 120.7 |
| O6-C7-C8 | 122.1 |
| O6-C7-C12 | 132.1 |
| C8-C7-C12 | 105.6 |
| C7-C8-N9 | 110.6 |
| C8-N9-N10 | 105.9 |